Computed reaction energies (gas phase, 298.15 K, ±3 kJ/mol)

reaction                                                                                                               reaction enthalpy (kJ/mol)
CS(=O)(=O)c1cnc(F)nc1 + chlorine (ClCl) = CS(=O)(=O)c1cnc(F)nc1Cl + hydrogen chloride (Cl)                             -114
CS(=O)(=O)c1cnc(F)nc1 + chlorine (ClCl) = O=S(=O)(CCl)c1cnc(F)nc1 + hydrogen chloride (Cl)                             -95
CS(=O)(=O)c1cnc(F)nc1 + nitric acid (O[N+](=O)[O-]) = CS(=O)(=O)c1cnc(F)nc1[N+](=O)[O-] + water (O)                    -85
CS(=O)(=O)c1cnc(N)nc1 + chlorine (ClCl) = CS(=O)(=O)c1cnc(N)nc1Cl + hydrogen chloride (Cl)                             -118
CS(=O)(=O)c1cnc(N)nc1 + chlorine (ClCl) = Nc1ncc(S(=O)(=O)CCl)cn1 + hydrogen chloride (Cl)                             -98
CS(=O)(=O)c1cnc(N)nc1 + nitric acid (O[N+](=O)[O-]) = CS(=O)(=O)c1cnc(N)nc1[N+](=O)[O-] + water (O)                    -96
CS(=O)(=O)c1cnc(O)nc1 + nitric acid (O[N+](=O)[O-]) = CS(=O)(=O)c1cnc(O)nc1[N+](=O)[O-] + water (O)                    -91
CS(=O)(=O)c1cnc(O)nc1 + chlorine (ClCl) = O=S(=O)(CCl)c1cnc(O)nc1 + hydrogen chloride (Cl)                             -97
CS(=O)(=O)c1cnc(O)nc1 + chlorine (ClCl) = CS(=O)(=O)c1cnc(O)nc1Cl + hydrogen chloride (Cl)                             -117
CS(=O)(=O)c1cnc(S)nc1 + chlorine (ClCl) = CS(=O)(=O)c1cnc(S)nc1Cl + hydrogen chloride (Cl)                             -117
CS(=O)(=O)c1cnc(S)nc1 + chlorine (ClCl) = O=S(=O)(CCl)c1cnc(S)nc1 + hydrogen chloride (Cl)                             -96
CS(=O)(=O)c1cnc(S)nc1 + nitric acid (O[N+](=O)[O-]) = CS(=O)(=O)c1cnc(S)nc1[N+](=O)[O-] + water (O)                    -91
CS(=O)(=O)c1cncnc1 + nitric acid (O[N+](=O)[O-]) = CS(=O)(=O)c1cnc([N+](=O)[O-])nc1 + water (O)                        -95
CS(=O)(=O)c1cncnc1 + chlorine (ClCl) = CS(=O)(=O)c1cnc(Cl)nc1 + hydrogen chloride (Cl)                                 -122
CS(=O)(=O)c1cncnc1 + chlorine (ClCl) = O=S(=O)(CCl)c1cncnc1 + hydrogen chloride (Cl)                                   -96
CS(=O)(=O)c1cncnc1 + nitric acid (O[N+](=O)[O-]) = CS(=O)(=O)c1cncnc1[N+](=O)[O-] + water (O)                          -92
CS(=O)(=O)c1ncc(-c2ccccc2)cn1 + nitric acid (O[N+](=O)[O-]) = CS(=O)(=O)c1ncc(-c2cccc([N+](=O)[O-])c2)cn1 + water (O)  -121
CS(=O)(=O)c1ncc(-c2ccccc2)cn1 + chlorine (ClCl) = O=S(=O)(CCl)c1ncc(-c2ccccc2)cn1 + hydrogen chloride (Cl)             -95
CS(=O)(=O)c1ncc(-c2ccccc2)cn1 + chlorine (ClCl) = CS(=O)(=O)c1ncc(-c2cccc(Cl)c2)cn1 + hydrogen chloride (Cl)           -120
CS(=O)(=O)c1ncc(-c2ccccc2)cn1 + chlorine (ClCl) = CS(=O)(=O)c1ncc(-c2ccccc2Cl)cn1 + hydrogen chloride (Cl)             -116
CS(=O)(=O)c1ncc(C#N)cn1 + chlorine (ClCl) = N#Cc1cnc(S(=O)(=O)CCl)nc1 + hydrogen chloride (Cl)                         -93
CS(=O)(=O)c1ncc(C#N)cn1 + nitric acid (O[N+](=O)[O-]) = CS(=O)(=O)c1ncc(C#N)c([N+](=O)[O-])n1 + water (O)              -81
CS(=O)(=O)c1ncc(C#N)cn1 + methane (C) = hydrogen cyanide (C#N) + Cc1cnc(S(C)(=O)=O)nc1                                 14
CS(=O)(=O)c1ncc(C#N)cn1 + water (O) = CS(=O)(=O)c1ncc(C(N)=O)cn1                                                       -85
CS(=O)(=O)c1ncc(C(F)(F)F)cn1 + chlorine (ClCl) = O=S(=O)(CCl)c1ncc(C(F)(F)F)cn1 + hydrogen chloride (Cl)               -93
CS(=O)(=O)c1ncc(C(F)(F)F)cn1 + methane (C) = Cc1cnc(S(C)(=O)=O)nc1 + fluoroform (FC(F)F)                               1
CS(=O)(=O)c1ncc(C(F)(F)F)cn1 + chlorine (ClCl) = CS(=O)(=O)c1ncc(C(F)(F)F)c(Cl)n1 + hydrogen chloride (Cl)             -115
CS(=O)(=O)c1ncc(C(F)(F)F)cn1 + nitric acid (O[N+](=O)[O-]) = CS(=O)(=O)c1ncc(C(F)(F)F)c([N+](=O)[O-])n1 + water (O)    -79